Geometry (computed, isolated molecules, Å, at the energy minimum):

30
C12H15ClO2
O -2.271 -0.959 1.774
H -3.476 0.161 3.731
C 1.304 0.789 0.901
H -1.905 0.776 4.299
H 0.184 -3.165 -3.087
C 1.261 -0.009 -3.674
C -0.784 0.593 -0.520
C -0.295 -1.456 -1.886
C -1.918 0.068 2.294
H 1.577 -1.879 -4.680
H -1.826 0.283 -0.446
H 2.986 0.903 2.248
Cl 2.200 -1.294 2.433
C -0.137 -0.082 -1.698
H -0.080 -0.858 0.905
H -0.760 1.678 -0.640
C 0.319 -2.101 -2.952
H 1.860 0.560 -4.370
H -2.867 1.748 3.195
C 1.100 -1.378 -3.849
H 0.770 1.700 -2.471
C 0.647 0.632 -2.602
O -0.844 0.779 1.896
H -0.909 -2.018 -1.193
H 1.257 1.878 0.805
H 1.411 0.821 3.058
C -0.096 0.225 0.791
C -2.594 0.729 3.458
C 1.991 0.470 2.211
H 1.896 0.409 0.068
SMILES: CC(=O)O[C@H](CCCl)Cc1ccccc1